# Conformers, computed (gas phase, atoms numbered as in the SMILES, hydrogens last, machine-learned potential, ±0.4 kJ/mol)

## C[S@](=O)/C=C/c1cccc(-c2ccncc2)c1

{"conformer": "1", "shape": "C1-S2-C4-C5 118°; C4-C5-C6-C7 178°; C9-C10-C11-C12 142°", "delta_e_kj_per_mol": 0.00}
{"conformer": "2", "shape": "C1-S2-C4-C5 116°; C4-C5-C6-C7 164°; C9-C10-C11-C12 -38°", "delta_e_kj_per_mol": 0.07}
{"conformer": "3", "shape": "C1-S2-C4-C5 118°; C4-C5-C6-C7 -1°; C9-C10-C11-C12 -37°", "delta_e_kj_per_mol": 0.29}
{"conformer": "4", "shape": "C1-S2-C4-C5 117°; C4-C5-C6-C7 -12°; C9-C10-C11-C12 37°", "delta_e_kj_per_mol": 0.31}
{"conformer": "5", "shape": "C1-S2-C4-C5 118°; C4-C5-C6-C7 -13°; C9-C10-C11-C12 -37°", "delta_e_kj_per_mol": 0.41}

## C[S@](=O)/C=C\c1cccc(-c2ccncc2)c1

{"conformer": "1", "shape": "C1-S2-C4-C5 -155°; C4-C5-C6-C7 139°; C9-C10-C11-C12 -151°", "delta_e_kj_per_mol": 0.00}
{"conformer": "2", "shape": "C1-S2-C4-C5 -158°; C4-C5-C6-C7 147°; C9-C10-C11-C12 -34°", "delta_e_kj_per_mol": 3.72}
{"conformer": "3", "shape": "C1-S2-C4-C5 -153°; C4-C5-C6-C7 -37°; C9-C10-C11-C12 39°", "delta_e_kj_per_mol": 5.31}
{"conformer": "4", "shape": "C1-S2-C4-C5 -115°; C4-C5-C6-C7 -145°; C9-C10-C11-C12 -142°", "delta_e_kj_per_mol": 5.45}
{"conformer": "5", "shape": "C1-S2-C4-C5 -70°; C4-C5-C6-C7 150°; C9-C10-C11-C12 35°", "delta_e_kj_per_mol": 5.97}

## CC#CC/C(=N/C)c1ccc(C)cc1

{"conformer": "1", "shape": "C3-C4-C5-N6 -122°; C4-C5-C8-C9 -119°", "delta_e_kj_per_mol": 0.00}
{"conformer": "2", "shape": "C3-C4-C5-N6 -126°; C4-C5-C8-C9 -122°", "delta_e_kj_per_mol": 0.01}
{"conformer": "3", "shape": "C3-C4-C5-N6 -118°; C4-C5-C8-C9 -114°", "delta_e_kj_per_mol": 0.13}
{"conformer": "4", "shape": "C3-C4-C5-N6 119°; C4-C5-C8-C9 -64°", "delta_e_kj_per_mol": 0.23}
{"conformer": "5", "shape": "C3-C4-C5-N6 -120°; C4-C5-C8-C9 -86°", "delta_e_kj_per_mol": 0.98}

## CC#CC/C(=N\C)c1ccc(C)cc1

{"conformer": "1", "shape": "C3-C4-C5-N6 -92°; C4-C5-C8-C9 165°", "delta_e_kj_per_mol": 0.00}
{"conformer": "2", "shape": "C3-C4-C5-N6 91°; C4-C5-C8-C9 16°", "delta_e_kj_per_mol": 0.02}
{"conformer": "3", "shape": "C3-C4-C5-N6 -90°; C4-C5-C8-C9 163°", "delta_e_kj_per_mol": 0.07}
{"conformer": "4", "shape": "C3-C4-C5-N6 -90°; C4-C5-C8-C9 -18°", "delta_e_kj_per_mol": 0.10}
{"conformer": "5", "shape": "C3-C4-C5-N6 91°; C4-C5-C8-C9 19°", "delta_e_kj_per_mol": 0.33}

## C[Si](C)(C)[SiH2]Cc1ccc(C(F)(F)F)cc1

{"conformer": "1", "shape": "C1-Si2-Si5-C6 51°; Si2-Si5-C6-C7 48°; Si5-C6-C7-C8 70°; C9-C10-C11-F12 -153°", "delta_e_kj_per_mol": 0.00}
{"conformer": "2", "shape": "C1-Si2-Si5-C6 -70°; Si2-Si5-C6-C7 49°; Si5-C6-C7-C8 -107°; C9-C10-C11-F12 -147°", "delta_e_kj_per_mol": 0.03}
{"conformer": "3", "shape": "C1-Si2-Si5-C6 51°; Si2-Si5-C6-C7 49°; Si5-C6-C7-C8 -107°; C9-C10-C11-F12 -73°", "delta_e_kj_per_mol": 0.07}
{"conformer": "4", "shape": "C1-Si2-Si5-C6 49°; Si2-Si5-C6-C7 51°; Si5-C6-C7-C8 -107°; C9-C10-C11-F12 138°", "delta_e_kj_per_mol": 0.08}
{"conformer": "5", "shape": "C1-Si2-Si5-C6 -180°; Si2-Si5-C6-C7 -180°; Si5-C6-C7-C8 -89°; C9-C10-C11-F12 -90°", "delta_e_kj_per_mol": 6.19}

## FC(F)(F)c1ccc(CC(Br)Br)cc1

{"conformer": "1", "shape": "F1-C2-C5-C6 -91°; C7-C8-C9-C10 -101°; C8-C9-C10-Br11 66°", "delta_e_kj_per_mol": 0.00}
{"conformer": "2", "shape": "F1-C2-C5-C6 31°; C7-C8-C9-C10 -90°; C8-C9-C10-Br11 -63°", "delta_e_kj_per_mol": 2.45}
{"conformer": "3", "shape": "F1-C2-C5-C6 -153°; C7-C8-C9-C10 180°; C8-C9-C10-Br11 64°", "delta_e_kj_per_mol": 13.10}